**Computed reaction thermochemistry (gas phase, 298.15 K, ±0.7 kcal/mol)**

reaction	type	heat of reaction (kcal/mol)
NC(=O)CNS(=O)(=O)CC=O + methane, C = CCNS(=O)(=O)CC=O + formamide, NC=O	exchange of groups with methane	8.6
NC(=O)CNS(=O)(=O)CC=O + methane, C = acetamide, CC(N)=O + CNS(=O)(=O)CC=O	exchange of groups with methane	4.7
NC(=O)CNS(=O)(=O)CC=O + water, O = NC(=O)CNS(=O)(=O)CC(O)O	hydration of the carbonyl group	-9.2
NC(=O)CNS(=O)(=O)CC=O + methylamine, CN = CN=CCS(=O)(=O)NCC(N)=O + water, O	imine formation with methylamine	-6.9
NC(=O)CNS(=O)(=O)CC=O + hydroxylamine, NO = NC(=O)CNS(=O)(=O)CC=NO + water, O	oxime formation	-14.0
NC(=O)CNS(=O)(=O)CC=O + hydrogen, [H][H] = NC(=O)CNS(=O)(=O)CCO	hydrogenation of the C=O bond	-23.1
NC(=O)CNS(=O)(=O)CC=O + hydrogen peroxide, OO = NC(=O)CNS(=O)(=O)CC(=O)O + water, O	oxidation of the C(=O)-H group with hydrogen peroxide	-88.0
NC(=O)CNS(=O)(=O)CC=O + hydrogen cyanide, C#N = N#CC(O)CS(=O)(=O)NCC(N)=O	addition of hydrogen cyanide to the carbonyl group	-15.2
NC(=O)CNS(=O)(=O)CCO = NC(=O)CNS(=O)(=O)CC=O + hydrogen, [H][H]	loss of hydrogen from the alcohol	23.1
NC(=O)CNS(=O)(=O)CCO + methane, C = CCS(=O)(=O)NCC(N)=O + methanol, CO	exchange of groups with methane	9.0
NC(=O)CNS(=O)(=O)CCO = C=CS(=O)(=O)NCC(N)=O + water, O	loss of water	15.3
NC(=O)CNS(=O)(=O)CCO + water, O = ammonia, N + O=C(O)CNS(=O)(=O)CCO	hydrolysis of the C(=O)-N bond	4.2
NC(=O)CNS(=O)(=O)CCO + methane, C = CCNS(=O)(=O)CCO + formamide, NC=O	exchange of groups with methane	10.8
NC(=O)CNS(=O)(=O)CCO + chlorine, ClCl = NC(=O)C(Cl)NS(=O)(=O)CCO + hydrogen chloride, Cl	chlorination of a saturated carbon	-24.4
NC(=O)CNS(=O)(=O)CCO + chlorine, ClCl = NC(=O)CNS(=O)(=O)CC(O)Cl + hydrogen chloride, Cl	chlorination of a saturated carbon	-27.0
NC(=O)CNS(=O)(=O)CCc1ccccc1 + methane, C = ethylbenzene, CCc1ccccc1 + CS(=O)(=O)NCC(N)=O	exchange of groups with methane	5.8
NC(=O)CNS(=O)(=O)CCc1ccccc1 + water, O = ammonia, N + O=C(O)CNS(=O)(=O)CCc1ccccc1	hydrolysis of the C(=O)-N bond	3.8
NC(=O)CNS(=O)(=O)CCc1ccccc1 + chlorine, ClCl = NC(=O)CNS(=O)(=O)CC(Cl)c1ccccc1 + hydrogen chloride, Cl	chlorination of a saturated carbon	-28.2
NC(=O)CNS(=O)(=O)CCc1ccccc1 + methane, C = acetamide, CC(N)=O + CNS(=O)(=O)CCc1ccccc1	exchange of groups with methane	6.8
NC(=O)CNS(=O)(=O)CCc1ccccc1 + nitric acid, O[N+](=O)[O-] = NC(=O)CNS(=O)(=O)CCc1cccc([N+](=O)[O-])c1 + water, O	nitration of the aromatic ring with nitric acid	-27.9
NC(=O)CNS(=O)(=O)CCc1ccccc1 + chlorine, ClCl = NC(=O)CNS(=O)(=O)CCc1ccccc1Cl + hydrogen chloride, Cl	chlorination of the aromatic ring	-28.7
NC(=O)CNS(=O)(=O)CCc1ccccc1 + chlorine, ClCl = NC(=O)C(Cl)NS(=O)(=O)CCc1ccccc1 + hydrogen chloride, Cl	chlorination of a saturated carbon	-26.5
NC(=O)CNS(=O)(=O)CCc1ccccc1 + chlorine, ClCl = NC(=O)CNS(=O)(=O)CCc1ccc(Cl)cc1 + hydrogen chloride, Cl	chlorination of the aromatic ring	-27.3
NC(=O)CNS(=O)(=O)CF + water, O = ammonia, N + O=C(O)CNS(=O)(=O)CF	hydrolysis of the C(=O)-N bond	2.3
NC(=O)CNS(=O)(=O)CF + methane, C = acetamide, CC(N)=O + CNS(=O)(=O)CF	exchange of groups with methane	5.1
NC(=O)CNS(=O)(=O)CF + chlorine, ClCl = NC(=O)CNS(=O)(=O)C(F)Cl + hydrogen chloride, Cl	chlorination of a saturated carbon	-25.9
NC(=O)CNS(=O)(=O)CF + methane, C = CCNS(=O)(=O)CF + formamide, NC=O	exchange of groups with methane	9.0
NC(=O)CNS(=O)(=O)CF + chlorine, ClCl = NC(=O)C(Cl)NS(=O)(=O)CF + hydrogen chloride, Cl	chlorination of a saturated carbon	-27.0
NC(=O)CNS(=O)(=O)CO + water, O = ammonia, N + O=C(O)CNS(=O)(=O)CO	hydrolysis of the C(=O)-N bond	5.8
NC(=O)CNS(=O)(=O)CO + chlorine, ClCl = NC(=O)CNS(=O)(=O)C(O)Cl + hydrogen chloride, Cl	chlorination of a saturated carbon	-28.7
NC(=O)CNS(=O)(=O)CO + methane, C = acetamide, CC(N)=O + CNS(=O)(=O)CO	exchange of groups with methane	6.2
NC(=O)CNS(=O)(=O)CO = NC(=O)CNS(=O)(=O)C=O + hydrogen, [H][H]	loss of hydrogen from the alcohol	28.4
NC(=O)CNS(=O)(=O)CO + methane, C = CCNS(=O)(=O)CO + formamide, NC=O	exchange of groups with methane	10.2
NC(=O)CNS(=O)(=O)CO + chlorine, ClCl = NC(=O)C(Cl)NS(=O)(=O)CO + hydrogen chloride, Cl	chlorination of a saturated carbon	-27.5
NC(=O)CNS(=O)(=O)CS + methane, C = CCNS(=O)(=O)CS + formamide, NC=O	exchange of groups with methane	7.7
NC(=O)CNS(=O)(=O)CS + chlorine, ClCl = NC(=O)CNS(=O)(=O)C(S)Cl + hydrogen chloride, Cl	chlorination of a saturated carbon	-22.7
NC(=O)CNS(=O)(=O)CS + chlorine, ClCl = NC(=O)C(Cl)NS(=O)(=O)CS + hydrogen chloride, Cl	chlorination of a saturated carbon	-28.0
NC(=O)CNS(=O)(=O)CS + methane, C = acetamide, CC(N)=O + CNS(=O)(=O)CS	exchange of groups with methane	3.9
NC(=O)CNS(=O)(=O)CS + water, O = ammonia, N + O=C(O)CNS(=O)(=O)CS	hydrolysis of the C(=O)-N bond	1.4
NC(=O)CNS(=O)(=O)Cc1ccccc1 + chlorine, ClCl = NC(=O)CNS(=O)(=O)Cc1ccccc1Cl + hydrogen chloride, Cl	chlorination of the aromatic ring	-29.1
NC(=O)CNS(=O)(=O)Cc1ccccc1 + nitric acid, O[N+](=O)[O-] = NC(=O)CNS(=O)(=O)Cc1ccccc1[N+](=O)[O-] + water, O	nitration of the aromatic ring with nitric acid	-27.5
NC(=O)CNS(=O)(=O)Cc1ccccc1 + chlorine, ClCl = NC(=O)CNS(=O)(=O)Cc1cccc(Cl)c1 + hydrogen chloride, Cl	chlorination of the aromatic ring	-28.8
NC(=O)CNS(=O)(=O)Cc1ccccc1 + chlorine, ClCl = NC(=O)C(Cl)NS(=O)(=O)Cc1ccccc1 + hydrogen chloride, Cl	chlorination of a saturated carbon	-26.8
NC(=O)CNS(=O)(=O)Cc1ccccc1 + nitric acid, O[N+](=O)[O-] = NC(=O)CNS(=O)(=O)Cc1cccc([N+](=O)[O-])c1 + water, O	nitration of the aromatic ring with nitric acid	-29.1
NC(=O)CNS(=O)(=O)Cc1ccccc1 + methane, C = acetamide, CC(N)=O + CNS(=O)(=O)Cc1ccccc1	exchange of groups with methane	5.1
NC(=O)CNS(=O)(=O)Cc1ccccc1 + chlorine, ClCl = NC(=O)CNS(=O)(=O)C(Cl)c1ccccc1 + hydrogen chloride, Cl	chlorination of a saturated carbon	-23.0
NC(=O)CNS(=O)(=O)Cc1ccccc1 + water, O = ammonia, N + O=C(O)CNS(=O)(=O)Cc1ccccc1	hydrolysis of the C(=O)-N bond	2.3
NC(=O)CS(=O)(=O)NCBr + methane, C = CCS(=O)(=O)NCBr + formamide, NC=O	exchange of groups with methane	5.2
NC(=O)CS(=O)(=O)NCBr + water, O = ammonia, N + O=C(O)CS(=O)(=O)NCBr	hydrolysis of the C(=O)-N bond	1.2
NC(=O)CS(=O)(=O)NCBr + chlorine, ClCl = NC(=O)C(Cl)S(=O)(=O)NCBr + hydrogen chloride, Cl	chlorination of a saturated carbon	-25.0
NC(=O)CS(=O)(=O)NCBr + hydrogen chloride, Cl = NC(=O)CS(=O)(=O)NCCl + hydrogen bromide, Br	exchange of bromine for chlorine	0.4
NC(=O)CS(=O)(=O)NCBr + ammonia, N = NCNS(=O)(=O)CC(N)=O + hydrogen bromide, Br	exchange of bromine for amino	0.1
NC(=O)CS(=O)(=O)NCBr + methane, C = acetamide, CC(N)=O + CS(=O)(=O)NCBr	exchange of groups with methane	0.8
NC(=O)CS(=O)(=O)NCBr + chlorine, ClCl = NC(=O)CS(=O)(=O)NC(Cl)Br + hydrogen chloride, Cl	chlorination of a saturated carbon	-25.4
NC(=O)CS(=O)(=O)NCC(=O)O + methylamine, CN = CNC(=O)CNS(=O)(=O)CC(N)=O + water, O	condensation of the acid with methylamine	-8.9
NC(=O)CS(=O)(=O)NCC(=O)O + chlorine, ClCl = NC(=O)C(Cl)S(=O)(=O)NCC(=O)O + hydrogen chloride, Cl	chlorination of a saturated carbon	-21.2
NC(=O)CS(=O)(=O)NCC(=O)O + methane, C = CCS(=O)(=O)NCC(=O)O + formamide, NC=O	exchange of groups with methane	6.9
NC(=O)CS(=O)(=O)NCC(=O)O + methanol, CO = COC(=O)CNS(=O)(=O)CC(N)=O + water, O	esterification with methanol	-5.2
NC(=O)CS(=O)(=O)NCC(=O)O + water, O = ammonia, N + O=C(O)CNS(=O)(=O)CC(=O)O	hydrolysis of the C(=O)-N bond	3.3
NC(=O)CS(=O)(=O)NCC(=O)O = CNS(=O)(=O)CC(N)=O + carbon dioxide, O=C=O	loss of carbon dioxide	-7.1
NC(=O)CS(=O)(=O)NCC(=O)O + chlorine, ClCl = NC(=O)CS(=O)(=O)NC(Cl)C(=O)O + hydrogen chloride, Cl	chlorination of a saturated carbon	-23.5
NC(=O)CS(=O)(=O)NCC(=O)O + methane, C = acetic acid, CC(=O)O + CNS(=O)(=O)CC(N)=O	exchange of groups with methane	2.0
NC(=O)CS(=O)(=O)NCC1CC1 + hydrogen, [H][H] = CC(C)CNS(=O)(=O)CC(N)=O	opening of the three-membered ring with hydrogen	-36.8
NC(=O)CS(=O)(=O)NCC1CC1 + chlorine, ClCl = NC(=O)C(Cl)S(=O)(=O)NCC1CC1 + hydrogen chloride, Cl	chlorination of a saturated carbon	-21.2
NC(=O)CS(=O)(=O)NCC1CC1 + water, O = ammonia, N + O=C(O)CS(=O)(=O)NCC1CC1	hydrolysis of the C(=O)-N bond	4.2
NC(=O)CS(=O)(=O)NCC1CC1 + chlorine, ClCl = NC(=O)CS(=O)(=O)NCC1(Cl)CC1 + hydrogen chloride, Cl	chlorination of a saturated carbon	-28.9
NC(=O)CS(=O)(=O)NCC1CC1 + hydrogen, [H][H] = CCCCNS(=O)(=O)CC(N)=O	opening of the three-membered ring with hydrogen	-35.1
NC(=O)CS(=O)(=O)NCC1CC1 + methane, C = methylcyclopropane, CC1CC1 + CNS(=O)(=O)CC(N)=O	exchange of groups with methane	6.3
NC(=O)CS(=O)(=O)NCC1CC1 + methane, C = CCS(=O)(=O)NCC1CC1 + formamide, NC=O	exchange of groups with methane	8.5
NC(=O)CS(=O)(=O)NCCO = NC(=O)CS(=O)(=O)NCC=O + hydrogen, [H][H]	loss of hydrogen from the alcohol	22.0
NC(=O)CS(=O)(=O)NCCO + methane, C = CCS(=O)(=O)NCCO + formamide, NC=O	exchange of groups with methane	10.7
NC(=O)CS(=O)(=O)NCCO + chlorine, ClCl = NC(=O)CS(=O)(=O)NC(Cl)CO + hydrogen chloride, Cl	chlorination of a saturated carbon	-28.0
NC(=O)CS(=O)(=O)NCCO + water, O = ammonia, N + O=C(O)CS(=O)(=O)NCCO	hydrolysis of the C(=O)-N bond	6.8
NC(=O)CS(=O)(=O)NCCO + chlorine, ClCl = NC(=O)CS(=O)(=O)NCC(O)Cl + hydrogen chloride, Cl	chlorination of a saturated carbon	-30.7
NC(=O)CS(=O)(=O)NCCO = C=CNS(=O)(=O)CC(N)=O + water, O	loss of water	10.9
NC(=O)CS(=O)(=O)NCCO + methane, C = CCNS(=O)(=O)CC(N)=O + methanol, CO	exchange of groups with methane	9.9
NC(=O)CS(=O)(=O)NCCl + methane, C = acetamide, CC(N)=O + CS(=O)(=O)NCCl	exchange of groups with methane	2.3
NC(=O)CS(=O)(=O)NCCl + methane, C = CCS(=O)(=O)NCCl + formamide, NC=O	exchange of groups with methane	6.8
NC(=O)CS(=O)(=O)NCCl + chlorine, ClCl = NC(=O)CS(=O)(=O)NC(Cl)Cl + hydrogen chloride, Cl	chlorination of a saturated carbon	-24.3
NC(=O)CS(=O)(=O)NCCl + water, O = ammonia, N + O=C(O)CS(=O)(=O)NCCl	hydrolysis of the C(=O)-N bond	2.7
NC(=O)CS(=O)(=O)NCCl + chlorine, ClCl = NC(=O)C(Cl)S(=O)(=O)NCCl + hydrogen chloride, Cl	chlorination of a saturated carbon	-19.5
NC(=O)CS(=O)(=O)NCCl + water, O = NC(=O)CS(=O)(=O)NCO + hydrogen chloride, Cl	exchange of chlorine for hydroxyl	0.1